**Enthalpies of homolysis, computed (gas phase, 298.15 K, some bonds left out, from a machine-learned potential, ±2 kJ/mol)**

CNc1cccs1:

bond: radicals formed, enthalpy of homolysis (kJ/mol)
- C-N: methyl radical ([CH3]) + [NH]c1cccs1, 264
- N-H: C[N]c1cccs1 + hydrogen atom ([H]), 327
- C-H: [CH2]Nc1cccs1 + hydrogen atom ([H]), 384
- C-N: C[NH] + [c]1cccs1, 427
- C-H: CNc1c[c]cs1 + hydrogen atom ([H]), 480
- C-H: CNc1[c]ccs1 + hydrogen atom ([H]), 485
- C-H: CNc1cc[c]s1 + hydrogen atom ([H]), 493

CNc1ccnc(Br)c1:

- C-Br: CNc1c[c]ncc1 + bromine atom ([Br]), 326
- C-N: methyl radical ([CH3]) + [NH]c1ccnc(Br)c1, 330
- C-H: [CH2]Nc1ccnc(Br)c1 + hydrogen atom ([H]), 387
- N-H: C[N]c1ccnc(Br)c1 + hydrogen atom ([H]), 394
- C-N: C[NH] + Brc1c[c]ccn1, 435
- C-H: CNc1c[c]nc(Br)c1 + hydrogen atom ([H]), 453
- C-H: CNc1[c]c(Br)ncc1 + hydrogen atom ([H]), 478
- C-H: CNc1[c]cnc(Br)c1 + hydrogen atom ([H]), 479

CNc1ccnc(N=Nc2nnnc(C(C)=O)c2C(N)=O)n1:

- C-N: CNc1ccnc(N=[N])n1 + CC(=O)c1nnn[c]c1C(N)=O, 272
- C-N: CNc1ccn[c]n1 + CC(=O)c1nnnc(N=[N])c1C(N)=O, 294
- C-N: methyl radical ([CH3]) + CC(=O)c1nnnc(N=Nc2nccc([NH])n2)c1C(N)=O, 358
- C-N: CNc1ccnc(N=Nc2nnnc(C(C)=O)c2[C]=O)n1 + amino radical ([NH2]), 375
- C-C: CNc1ccnc(N=Nc2nnn[c]c2C(N)=O)n1 + acetyl radical (C[C]=O), 380
- C-H: [CH2]Nc1ccnc(N=Nc2nnnc(C(C)=O)c2C(N)=O)n1 + hydrogen atom ([H]), 390
- C-H: [CH2]C(=O)c1nnnc(N=Nc2nccc(NC)n2)c1C(N)=O + hydrogen atom ([H]), 406
- N-H: C[N]c1ccnc(N=Nc2nnnc(C(C)=O)c2C(N)=O)n1 + hydrogen atom ([H]), 415
- C-C: CNc1ccnc(N=Nc2[c]c(C(C)=O)nnn2)n1 + N[C]=O, 419
- C-N: C[NH] + CC(=O)c1nnnc(N=Nc2n[c]ccn2)c1C(N)=O, 453
- C-H: CNc1c[c]nc(N=Nc2nnnc(C(C)=O)c2C(N)=O)n1 + hydrogen atom ([H]), 454
- N-H: CNc1ccnc(N=Nc2nnnc(C(C)=O)c2C([NH])=O)n1 + hydrogen atom ([H]), 480
- C-H: CNc1[c]cnc(N=Nc2nnnc(C(C)=O)c2C(N)=O)n1 + hydrogen atom ([H]), 481

CNc1ccnc(S)c1:

- C-N: methyl radical ([CH3]) + [NH]c1ccnc(S)c1, 328
- C-S: CNc1c[c]ncc1 + sulfanyl radical ([SH]), 356
- S-H: CNc1ccnc([S])c1 + hydrogen atom ([H]), 362
- C-H: [CH2]Nc1ccnc(S)c1 + hydrogen atom ([H]), 386
- N-H: C[N]c1ccnc(S)c1 + hydrogen atom ([H]), 392
- C-N: C[NH] + Sc1c[c]ccn1, 433
- C-H: CNc1c[c]nc(S)c1 + hydrogen atom ([H]), 451
- C-H: CNc1[c]c(S)ncc1 + hydrogen atom ([H]), 476
- C-H: CNc1[c]cnc(S)c1 + hydrogen atom ([H]), 479

CNc1ccncc1:

- C-N: methyl radical ([CH3]) + [NH]c1ccncc1, 323
- C-H: [CH2]Nc1ccncc1 + hydrogen atom ([H]), 385
- N-H: C[N]c1ccncc1 + hydrogen atom ([H]), 389
- C-N: C[NH] + [c]1ccncc1, 429
- C-H: CNc1c[c]ncc1 + hydrogen atom ([H]), 447
- C-H: CNc1[c]cncc1 + hydrogen atom ([H]), 474